Geometry of CO[C@H]1C(=O)NC(=O)[C@H]1CCO, C7H11NO4 (calculated, gas phase, Å, at the energy minimum):

Rotational constants (GHz): 1.146, 0.904, 0.559

23
CO[C@H]1C(=O)NC(=O)[C@H]1CCO
C -0.3806 0.3059 -0.9736
C -0.9370 -1.9390 -0.2658
H 1.6976 0.9954 0.9381
C 1.2753 2.1744 -0.5352
H -0.5366 1.7987 0.5612
O 0.1530 -0.4460 1.2564
H 1.8081 -1.5811 1.7791
H -0.7848 2.3913 -1.0714
C -1.8520 -0.0158 -1.1952
C 0.7823 -1.3994 2.1092
H 0.7885 -0.9598 3.1017
H 1.3573 3.1905 -0.1404
H 1.1090 -1.2150 -0.4043
O -2.7053 0.7079 -1.6369
H -2.9242 -1.8161 -0.9493
O -0.8608 -3.0925 0.0758
C -0.1719 1.7241 -0.4638
O 2.1594 1.3020 0.1521
C 0.1280 -0.8475 -0.1005
H 0.2384 -2.3417 2.1222
H 0.0875 0.2100 -1.9585
N -2.0448 -1.3396 -0.8289
H 1.6136 2.1932 -1.5718